Calculated positions (Å), relaxed molecules. Atoms in no particular order

Positions:
H1 0.589 1.314 -1.513
C2 -1.817 1.519 1.947
S3 2.102 -0.082 0.833
O4 1.289 -0.355 -2.490
H5 -0.501 2.318 0.303
C6 -2.172 0.236 2.190
H7 -0.580 0.477 -2.563
O8 -1.625 -0.597 1.264
C9 0.219 0.344 -1.842
H10 -2.783 -0.232 2.940
C11 -0.899 0.181 0.413
H12 -2.107 2.382 2.518
C13 -0.982 1.484 0.783
H14 -0.819 -1.346 -1.028
O15 2.844 -1.865 -1.921
C16 -0.179 -0.540 -0.663
H17 3.274 -0.691 0.610
H18 1.085 -2.165 0.135
C19 1.889 -1.209 -1.628
C20 1.169 -1.171 -0.290

Bonds of each atom but hydrogen, with their lengths:
C2: C6 1.353, H12 1.075, C13 1.433
S3: H17 1.339, C20 1.821
O4: C9 1.433, C19 1.354
C6: C2 1.353, O8 1.360, H10 1.075
O8: C6 1.360, C11 1.363
C9: H1 1.089, O4 1.433, H7 1.084, C16 1.526
C11: O8 1.363, C13 1.357, C16 1.482
C13: C2 1.433, H5 1.076, C11 1.357
O15: C19 1.195
C16: C9 1.526, C11 1.482, H14 1.092, C20 1.534
C19: O4 1.354, O15 1.195, C20 1.520
C20: S3 1.821, C16 1.534, H18 1.084, C19 1.520

Double bond: O15=C19
Aromatic bonds: C2:C6, C2:C13, C6:O8, O8:C11, C11:C13

C16 [C@H]: H14, C11, C20 anticlockwise seen from C9

SMILES: O=C1OC[C@H](c2ccco2)[C@@H]1S

Atoms in the order of the SMILES: O15, C19, O4, C9, C16, C11, C13, C2, C6, O8, C20, S3

---

Positions:
C1 -1.222 -0.720 1.636
O2 2.067 2.758 0.130
H3 2.244 -0.124 -0.839
C4 -1.004 -0.927 0.160
O5 0.875 1.090 1.076
C6 2.796 0.474 -0.114
H7 0.429 -2.494 0.482
C8 -0.572 -1.388 -2.561
H9 -1.956 2.461 2.203
C10 -1.462 -0.405 -2.149
H11 -0.268 -0.736 2.164
C12 1.915 1.590 0.354
C13 0.104 -2.147 -1.609
H14 0.798 -2.915 -1.921
H15 -2.376 0.588 -0.475
C16 -0.109 -1.912 -0.256
H17 3.054 -0.176 0.720
O18 -1.937 0.467 1.954
C19 -0.073 2.003 1.497
H20 3.689 0.885 -0.570
H21 -0.402 -1.562 -3.614
H22 -1.847 -1.519 2.032
H23 0.230 3.037 1.496
H24 -1.989 0.190 -2.883
C25 -1.305 1.663 1.881
C26 -1.682 -0.178 -0.793

Bonds of each atom but hydrogen, with their lengths:
C1: C4 1.506, H11 1.090, O18 1.422, H22 1.089
O2: C12 1.199
C4: C1 1.506, C16 1.394, C26 1.389
O5: C12 1.361, C19 1.382
C6: H3 1.090, C12 1.497, H17 1.088, H20 1.084
C8: C10 1.389, C13 1.393, H21 1.081
C10: C8 1.389, H24 1.082, C26 1.392
C12: O2 1.199, O5 1.361, C6 1.497
C13: C8 1.393, H14 1.081, C16 1.390
C16: C4 1.394, H7 1.083, C13 1.390
O18: C1 1.422, C25 1.355
C19: O5 1.382, H23 1.077, C25 1.334
C25: H9 1.079, O18 1.355, C19 1.334
C26: C4 1.389, C10 1.392, H15 1.081

Double bonds: O2=C12, C19=C25
Aromatic bonds: C4:C16, C4:C26, C8:C10, C8:C13, C10:C26, C13:C16

C19=C25 Z: O5 and O18 on the same side

SMILES: CC(=O)O/C=C\OCc1ccccc1

Atoms in the order of the SMILES: C6, C12, O2, O5, C19, C25, O18, C1, C4, C16, C13, C8, C10, C26

---

Positions:
C1 -1.204 -0.501 -4.460
C2 -2.259 0.343 -1.048
C3 0.785 -0.686 2.128
H4 0.972 -0.223 0.035
H5 -2.879 -0.542 -0.932
O6 -0.130 0.253 -2.188
C7 1.460 -1.174 3.246
H8 -0.526 3.645 0.021
O9 -0.951 1.748 0.512
H10 -2.916 1.177 -1.293
C11 2.796 -1.548 3.175
H12 0.935 -1.269 4.188
H13 -1.129 -0.853 3.036
H14 3.343 -0.884 -0.103
H15 -1.897 -0.805 -5.235
C16 -0.656 -0.245 2.267
N17 -1.413 -0.433 1.039
H18 -2.119 3.116 -0.540
H19 -0.676 0.796 2.600
H20 -0.673 0.402 -4.748
C21 2.810 -0.959 0.833
C22 -1.326 0.118 -2.215
C23 -1.078 2.819 -0.415
H24 -0.636 2.560 -1.375
H25 3.315 -1.930 4.042
C26 1.473 -0.586 0.922
C27 -1.513 0.544 0.241
C28 3.461 -1.434 1.963
O29 -2.011 -0.253 -3.300
H30 -0.485 -1.290 -4.253
Cl31 5.127 -1.904 1.855

Bonds of each atom but hydrogen, with their lengths:
C1: H15 1.083, H20 1.086, O29 1.435, H30 1.087
C2: H5 1.087, H10 1.090, C22 1.511, C27 1.503
C3: C7 1.394, C16 1.513, C26 1.392
O6: C22 1.204
C7: C3 1.394, C11 1.389, H12 1.083
O9: C23 1.422, C27 1.356
C11: C7 1.389, H25 1.080, C28 1.387
C16: C3 1.513, H13 1.088, N17 1.455, H19 1.093
N17: C16 1.455, C27 1.265
C21: H14 1.080, C26 1.391, C28 1.388
C22: C2 1.511, O6 1.204, O29 1.336
C23: H8 1.085, O9 1.422, H18 1.090, H24 1.088
C26: C3 1.392, H4 1.081, C21 1.391
C27: C2 1.503, O9 1.356, N17 1.265
C28: C11 1.387, C21 1.388, Cl31 1.734
O29: C1 1.435, C22 1.336
Cl31: C28 1.734

Double bonds: O6=C22, N17=C27
Aromatic bonds: C3:C7, C3:C26, C7:C11, C11:C28, C21:C26, C21:C28

C27=N17 Z: O9 and C16 on the same side

SMILES: COC(=O)C/C(=N/Cc1ccc(Cl)cc1)OC

Atoms in the order of the SMILES: C1, O29, C22, O6, C2, C27, N17, C16, C3, C26, C21, C28, Cl31, C11, C7, O9, C23

---

Positions:
H1 -1.926 -0.814 1.824
C2 -0.264 0.674 -0.145
N3 -1.608 0.949 -0.297
F4 6.019 -0.785 -0.409
H5 1.982 -2.123 -1.829
C6 0.496 -0.092 -0.951
C7 3.947 -1.570 -1.195
H8 -4.001 -0.952 3.227
O9 -3.917 -0.781 1.109
H10 0.186 1.173 0.706
H11 -2.340 -0.813 -1.232
H12 4.434 -2.447 -1.595
H13 -1.759 1.760 1.600
C14 4.113 0.535 -0.018
C15 -3.952 -0.227 2.427
C16 1.945 -0.240 -0.803
H17 -4.584 0.647 2.536
H18 -1.821 0.496 -2.314
H19 -3.276 1.700 0.690
H20 0.034 -0.656 -1.751
C21 -2.311 0.274 -1.367
C22 4.691 -0.610 -0.537
C23 -2.363 1.149 0.925
C24 -2.743 -0.132 1.613
C25 2.577 -1.375 -1.323
C26 2.744 0.716 -0.164
H27 -3.335 0.638 -1.400
H28 4.732 1.273 0.469
H29 2.299 1.630 0.204

Bonds of each atom but hydrogen, with their lengths:
C2: N3 1.380, C6 1.347, H10 1.084
N3: C2 1.380, C21 1.447, C23 1.450
F4: C22 1.346
C6: C2 1.347, C16 1.464, H20 1.082
C7: H12 1.080, C22 1.381, C25 1.390
O9: C15 1.430, C24 1.433
C14: C22 1.384, C26 1.389, H28 1.079
C15: H8 1.081, O9 1.430, H17 1.084, C24 1.461
C16: C6 1.464, C25 1.399, C26 1.400
C21: N3 1.447, H11 1.096, H18 1.089, H27 1.087
C22: F4 1.346, C7 1.381, C14 1.384
C23: N3 1.450, H13 1.093, H19 1.092, C24 1.503
C24: H1 1.085, O9 1.433, C15 1.461, C23 1.503
C25: H5 1.081, C7 1.390, C16 1.399
C26: C14 1.389, C16 1.400, H29 1.081

Double bond: C2=C6
Aromatic bonds: C7:C22, C7:C25, C14:C22, C14:C26, C16:C25, C16:C26

C2=C6 E: N3 and C16 on opposite sides

SMILES: CN(/C=C/c1ccc(F)cc1)C[C@H]1CO1

Atoms in the order of the SMILES: C21, N3, C2, C6, C16, C26, C14, C22, F4, C7, C25, C23, C24, C15, O9

---

Positions:
C1 0.765 -0.937 -1.590
O2 0.960 0.137 -0.786
O3 0.183 -3.183 -1.409
H4 1.702 -1.316 -1.985
H5 0.076 2.505 -0.777
Si6 -0.255 1.161 -0.255
H7 0.043 -0.780 -2.395
H8 -1.501 0.713 -0.922
O9 -0.570 2.280 2.499
H10 -0.626 3.075 1.971
N11 0.175 -2.121 -0.823
B12 -0.355 1.146 1.776
H13 -0.096 -0.764 1.924
O14 -0.291 -1.922 0.288
O15 -0.212 0.007 2.486

Bonds of each atom but hydrogen, with their lengths:
C1: O2 1.356, H4 1.085, H7 1.093, N11 1.529
O2: C1 1.356, Si6 1.675
O3: N11 1.213
Si6: O2 1.675, H5 1.479, H8 1.483, B12 2.034
O9: H10 0.956, B12 1.362
N11: C1 1.529, O3 1.213, O14 1.221
B12: Si6 2.034, O9 1.362, O15 1.350
O14: N11 1.221
O15: B12 1.350, H13 0.961

Double bond: O3=N11

SMILES: O=[N+]([O-])CO[SiH2]B(O)O

Atoms in the order of the SMILES: O3, N11, O14, C1, O2, Si6, B12, O9, O15

---

Positions:
N1 -0.472 -0.716 2.558
H2 0.025 -2.170 1.344
H3 2.486 -0.348 -1.770
H4 1.156 1.502 -2.781
C5 -0.087 -0.491 0.197
O6 -0.527 0.493 2.615
C7 -0.480 1.230 -1.412
O8 -0.438 -1.501 3.482
H9 -1.111 2.000 -1.830
N10 1.102 -0.778 -0.316
C11 1.517 -0.078 -1.373
N12 -0.497 -1.306 1.279
Cl13 -2.514 0.734 0.282
C14 -0.934 0.483 -0.336
C15 0.772 0.946 -1.939

Bonds of each atom but hydrogen, with their lengths:
N1: O6 1.212, O8 1.213, N12 1.409
C5: N10 1.326, N12 1.415, C14 1.396
O6: N1 1.212
C7: H9 1.080, C14 1.386, C15 1.388
O8: N1 1.213
N10: C5 1.326, C11 1.334
C11: H3 1.081, N10 1.334, C15 1.387
N12: N1 1.409, H2 1.012, C5 1.415
Cl13: C14 1.715
C14: C5 1.396, C7 1.386, Cl13 1.715
C15: H4 1.080, C7 1.388, C11 1.387

Double bond: N1=O8
Aromatic bonds: C5:N10, C5:C14, C7:C14, C7:C15, N10:C11, C11:C15

SMILES: O=[N+]([O-])Nc1ncccc1Cl

Atoms in the order of the SMILES: O8, N1, O6, N12, C5, N10, C11, C15, C7, C14, Cl13

---

Positions:
H1 1.711 0.453 -0.525
H2 1.059 -0.308 1.724
H3 -1.319 -0.557 1.569
O4 -1.725 1.023 -0.474
H5 0.394 -0.498 -1.254
O6 -0.084 2.116 1.034
H7 1.137 2.838 -1.372
S8 -0.380 1.455 -0.205
C9 -0.714 -1.383 1.186
H10 -0.565 3.362 -1.494
C11 0.680 -0.850 0.860
N12 -1.308 -2.024 0.017
C13 0.113 2.513 -1.530
H14 -1.864 -1.350 -0.491
C15 0.709 0.055 -0.370
H16 2.904 -1.668 0.967
S17 1.786 -2.272 0.550
H18 -0.608 -2.115 1.985
H19 0.000 1.982 -2.472
H20 -1.925 -2.771 0.298

Bonds of each atom but hydrogen, with their lengths:
O4: S8 1.438
O6: S8 1.435
S8: O4 1.438, O6 1.435, C13 1.766, C15 1.781
C9: H3 1.093, C11 1.528, N12 1.460, H18 1.089
C11: H2 1.088, C9 1.528, C15 1.527, S17 1.828
N12: C9 1.460, H14 1.011, H20 1.009
C13: H7 1.086, S8 1.766, H10 1.087, H19 1.087
C15: H1 1.089, H5 1.089, S8 1.781, C11 1.527
S17: C11 1.828, H16 1.337

Double bonds: O4=S8, O6=S8

C11 [C@H]: H2, S17, C9 anticlockwise seen from C15

SMILES: CS(=O)(=O)C[C@H](S)CN

Atoms in the order of the SMILES: C13, S8, O6, O4, C15, C11, S17, C9, N12

---

Positions:
C1 0.138 1.163 -1.254
C2 -0.773 -0.692 0.039
H3 3.500 0.973 0.942
H4 3.289 0.033 -0.532
H5 2.678 1.688 -0.438
H6 -3.632 -0.717 1.772
H7 1.019 0.981 1.301
H8 1.632 -0.664 1.233
C9 -2.625 -2.229 0.608
C10 -2.786 -0.990 1.159
C11 2.814 0.764 0.123
S12 -1.185 -2.321 -0.311
H13 -1.659 0.922 1.159
O14 -0.040 0.909 -2.565
H15 -0.318 1.740 -2.968
H16 0.966 -0.783 -1.180
H17 -3.274 -3.083 0.687
C18 -1.722 -0.105 0.833
O19 -0.010 2.256 -0.776
C20 0.504 -0.085 -0.480
C21 1.483 0.244 0.646

Bonds of each atom but hydrogen, with their lengths:
C1: O14 1.347, O19 1.202, C20 1.513
C2: S12 1.716, C18 1.370, C20 1.506
C9: C10 1.366, S12 1.711, H17 1.076
C10: H6 1.080, C9 1.366, C18 1.422
C11: H3 1.089, H4 1.090, H5 1.089, C21 1.522
S12: C2 1.716, C9 1.711
O14: C1 1.347, H15 0.964
C18: C2 1.370, C10 1.422, H13 1.079
O19: C1 1.202
C20: C1 1.513, C2 1.506, H16 1.091, C21 1.528
C21: H7 1.090, H8 1.091, C11 1.522, C20 1.528

Double bond: C1=O19
Aromatic bonds: C2:S12, C2:C18, C9:C10, C9:S12, C10:C18

C20 [C@H]: H16, C1, C2 anticlockwise seen from C21

SMILES: CC[C@H](C(=O)O)c1cccs1

Atoms in the order of the SMILES: C11, C21, C20, C1, O19, O14, C2, C18, C10, C9, S12